**Conformers (calculated, isolated molecules, atoms numbered as in the SMILES, hydrogens last, machine-learned potential, ±0.1 kcal/mol)**

**C=C/C=C/ON=O**

conformer: shape, relative energy (kcal/mol)
1: C1-C2-C3-C4 -180°; C3-C4-O5-N6 179°; C4-O5-N6-O7 180°, 0.00
2: C1-C2-C3-C4 179°; C3-C4-O5-N6 43°; C4-O5-N6-O7 -174°, 1.78
3: C1-C2-C3-C4 -36°; C3-C4-O5-N6 176°; C4-O5-N6-O7 -180°, 2.88
4: C1-C2-C3-C4 -36°; C3-C4-O5-N6 -43°; C4-O5-N6-O7 173°, 4.35

**C=C/C=C/P(=O)(O)O**

1: C1-C2-C3-C4 -179°; C3-C4-P5-O6 0°; C4-P5-O7-H14 176°; C4-P5-O8-H15 -104°, 0.00
2: C1-C2-C3-C4 180°; C3-C4-P5-O6 120°; C4-P5-O7-H14 123°; C4-P5-O8-H15 -152°, 0.83
3: C1-C2-C3-C4 -30°; C3-C4-P5-O6 2°; C4-P5-O7-H14 -175°; C4-P5-O8-H15 105°, 2.89

**C=C/C=C\P(=O)(O)O**

1: C1-C2-C3-C4 179°; C3-C4-P5-O6 1°; C4-P5-O7-H14 -174°; C4-P5-O8-H15 107°, 0.00
2: C1-C2-C3-C4 180°; C3-C4-P5-O6 -174°; C4-P5-O7-H14 169°; C4-P5-O8-H15 -103°, 1.64

**C=C/C=C/SC**

1: C1-C2-C3-C4 -180°; C3-C4-S5-C6 178°, 0.00
2: C1-C2-C3-C4 -32°; C3-C4-S5-C6 148°, 2.44

**C=C/C=C\SC**

1: C1-C2-C3-C4 177°; C3-C4-S5-C6 162°, 0.00
2: C1-C2-C3-C4 -20°; C3-C4-S5-C6 -167°, 2.13
3: C1-C2-C3-C4 -36°; C3-C4-S5-C6 -32°, 5.26

**C=C/C=C\[Si](C)(C)C**

1: C1-C2-C3-C4 -180°; C3-C4-Si5-C6 -61°, 0.00
2: C1-C2-C3-C4 45°; C3-C4-Si5-C6 -91°, 3.77